Effects of one substituent, computed (gas phase, 298.15 K, from a machine-learned potential, ±0.5 kcal/mol)

Addition of hydrogen cyanide to the carbonyl group with C#N:

substituent     molecule                   product                        reaction enthalpy (kcal/mol)
amino           CN(C)CC(=O)CN              CN(C)CC(O)(C#N)CN              -14.8
aminomethyl     CN(C)CC(=O)CCN             CN(C)CC(O)(C#N)CCN             -14.5
vinyl           C=CCC(=O)CN(C)C            C=CCC(O)(C#N)CN(C)C            -14.2
ethyl           CCCC(=O)CN(C)C             CCCC(O)(C#N)CN(C)C             -13.9
cyclopropyl     CN(C)CC(=O)CC1CC1          CN(C)CC(O)(C#N)CC1CC1          -13.8
hydroxy         CN(C)CC(=O)CO              CN(C)CC(O)(C#N)CO              -13.8
H               CC(=O)CN(C)C               CN(C)CC(C)(O)C#N               -13.6
phenyl          CN(C)CC(=O)Cc1ccccc1       CN(C)CC(O)(C#N)Cc1ccccc1       -13.2
cyano           CN(C)CC(=O)CC#N            CN(C)CC(O)(C#N)CC#N            -12.9
nitroamino      CN(C)CC(=O)CN[N+](=O)[O-]  CN(C)CC(O)(C#N)CN[N+](=O)[O-]  -12.8
mercapto        CN(C)CC(=O)CS              CN(C)CC(O)(C#N)CS              -12.0
methylsulfonyl  CN(C)CC(=O)CS(C)(=O)=O     CN(C)CC(O)(C#N)CS(C)(=O)=O     -11.9

Bond dissociation enthalpy:

substituent      molecule           product                       bond dissociation enthalpy (kcal/mol)
methylthio       CSCCCCO            [CH2]SC + [CH2]CCO            81.7
amino            NCCCCO             [CH2]N + [CH2]CCO             85.1
acetamido        CC(=O)NCCCCO       [CH2]NC(C)=O + [CH2]CCO       86.7
methyl           CCCCCO             [CH2]C + [CH2]CCO             88.4
isopropyl        CC(C)CCCCO         [CH2]C(C)C + [CH2]CCO         88.7
chloro           OCCCCCl            [CH2]CCO + [CH2]Cl            89.1
carbamoyl        NC(=O)CCCCO        [CH2]C(N)=O + [CH2]CCO        89.5
fluoromethyl     OCCCCCF            [CH2]CCO + [CH2]CF            89.9
2-oxopropyl      CC(=O)CCCCCO       [CH2]CC(C)=O + [CH2]CCO       90.6
nitro            O=[N+]([O-])CCCCO  [CH2][N+](=O)[O-] + [CH2]CCO  92.0
fluoro           OCCCCF             [CH2]CCO + [CH2]F             92.4
trifluoromethyl  OCCCCC(F)(F)F      [CH2]CCO + [CH2]C(F)(F)F      93.2